# Calculated bond lengths and angles of N[C@@H]1[C@H](N)C[C@@H]1[C@@](O)(NC(=O)Nc1ccccn1)c1ccccc1 (isolated molecules, atoms numbered as in the SMILES, hydrogens last)

bond: length (Å)
- N1-C2: 1.461
- C2-C3: 1.549
- C3-N4: 1.447
- C3-C5: 1.547
- C5-C6: 1.542
- C6-C7: 1.524
- C7-O8: 1.415
- C7-N9: 1.456
- N9-C10: 1.373
- C10=O11: 1.223
- C10-N12: 1.374
- N12-C13: 1.394
- C13:C14: 1.398
- C14:C15: 1.385
- C15:C16: 1.391
- C16:C17: 1.386
- C17:N18: 1.335
- C7-C19: 1.524
- C19:C20: 1.393
- C20:C21: 1.391
- C21:C22: 1.390
- C22:C23: 1.391
- C23:C24: 1.390
- C6-C2: 1.552
- N18:C13: 1.334
- C24:C19: 1.394
- N1-H25: 1.014
- N1-H26: 1.013
- C2-H27: 1.091
- C3-H28: 1.089
- N4-H29: 1.009
- N4-H30: 1.011
- C5-H31: 1.087
- C5-H32: 1.091
- C6-H33: 1.090
- O8-H34: 0.968
- N9-H35: 1.017
- N12-H36: 1.007
- C14-H37: 1.076
- C15-H38: 1.081
- C16-H39: 1.079
- C17-H40: 1.082
- C20-H41: 1.081
- C21-H42: 1.081
- C22-H43: 1.081
- C23-H44: 1.081
- C24-H45: 1.081

angle: value (degrees)
- N1-C2-C3: 109.5
- N1-C2-C6: 113.7
- C3-C2-C6: 87.3
- C2-C3-N4: 116.1
- C2-C3-C5: 89.2
- N4-C3-C5: 121.8
- C3-C5-C6: 87.7
- C5-C6-C7: 120.3
- C5-C6-C2: 89.3
- C7-C6-C2: 121.2
- C6-C7-O8: 105.2
- C6-C7-N9: 109.5
- C6-C7-C19: 108.7
- O8-C7-N9: 111.3